Electron affinities of radicals, calculated (isolated molecules, 298.15 K, machine-learned potential, ±0.5 kcal/mol)

| radical | anion | electron affinity (kcal/mol) |
| --- | --- | --- |
| Cn1ccc(B([O])O)n1 | Cn1ccc(B([O-])O)n1 | 68.7 |
| Cn1ccc(C([O])=O)n1 | Cn1ccc(C(=O)[O-])n1 | 77.3 |
| Cn1ccc(B([O])OP(C)C)n1 | Cn1ccc(B([O-])OP(C)C)n1 | 77.9 |